Calculated positions (Å), relaxed molecules. Atoms in no particular order

atom x y z
H1 -1.542 -2.065 2.467
O2 1.009 1.925 -1.829
Cl3 -0.417 4.243 0.087
H4 3.484 2.658 -1.474
O5 2.181 2.182 0.071
H6 -0.231 -2.606 -1.571
C7 -1.499 -0.297 1.246
C8 1.060 2.160 -0.650
C9 -1.324 -1.654 1.493
F10 0.536 -4.359 0.319
H11 3.334 0.928 -1.114
C12 3.376 1.924 -0.681
C13 -0.149 2.477 0.211
H14 -2.240 2.103 0.310
C15 -1.224 0.243 -0.010
C16 -0.765 -0.601 -1.022
F17 -0.830 -4.290 1.984
C18 -1.385 1.722 -0.248
H19 -1.544 1.929 -1.304
C20 -0.865 -2.479 0.476
C21 -0.587 -1.956 -0.784
C22 -0.682 -3.950 0.701
F23 -1.566 -4.671 -0.003
H24 -1.862 0.346 2.037
H25 4.188 2.000 0.032
H26 -0.540 -0.187 -1.995
H27 0.086 2.276 1.253

SMILES: COC(=O)[C@@H](Cl)Cc1ccc(C(F)(F)F)cc1

---

atom x y z
H1 -0.818 -2.023 -1.398
H2 3.243 2.291 0.548
C3 -0.160 -0.698 0.081
C4 -3.321 -0.704 -1.601
H5 2.212 2.868 1.861
C6 1.257 -0.860 -0.201
H7 -2.997 -2.170 -0.066
C8 -2.583 -1.202 -0.360
C9 -1.116 -1.347 -0.600
C10 2.271 -0.261 0.447
C11 2.147 0.732 1.562
H12 -2.748 -0.519 0.474
C13 2.273 2.159 1.038
H14 1.183 1.810 -0.521
H15 1.192 0.633 2.077
H16 3.279 -0.474 0.107
H17 -2.967 0.286 -1.888
H18 -3.154 -1.375 -2.445
O19 1.218 2.492 0.156
H20 -4.393 -0.647 -1.424
H21 -0.454 -0.011 0.867
H22 1.499 -1.538 -1.011
H23 2.937 0.559 2.296

SMILES: CC/C=C/C=C\CCO